# Calculated reaction energies (gas phase, 298.15 K, machine-learned potential, ±2 kJ/mol)

reaction	type	heat of reaction (kJ/mol)
C#CCCC(C)Br + N -> C#CCCC(C)N + Br	exchange of bromine for amino	23.8
C#CCCC(C)Br + ClCl -> C#CC(Cl)CC(C)Br + Cl	chlorination of a saturated carbon	-111.4
C#CCCC(C)Br + Cl -> C#CCCC(C)Cl + Br	exchange of bromine for chlorine	7.7
C#CCCC(C)Br -> C#CCC=CC + Br	loss of hydrogen bromide	77.6
NC(=O)c1csc(O)n1 + C -> Cc1csc(O)n1 + NC=O	exchange of groups with methane	40.0
NC(=O)c1csc(O)n1 + O -> N + O=C(O)c1csc(O)n1	hydrolysis of the C(=O)-N bond	19.1
NC(=O)c1csc(O)n1 + O[N+](=O)[O-] -> NC(=O)c1nc(O)sc1[N+](=O)[O-] + O	nitration of the aromatic ring with nitric acid	-65.7
NC(=O)c1csc(O)n1 + ClCl -> NC(=O)c1nc(O)sc1Cl + Cl	chlorination of the aromatic ring	-90.8
C#CC(O)S -> C#CC(=O)S + [H][H]	loss of hydrogen from the alcohol	45.7
C#CC(O)S + C -> C#CC + OCS	exchange of groups with methane	1.1
C#CC(O)S + [H][H] -> C=CC(O)S	hydrogenation of the C#C bond to C=C	-186.5
C#CC(O)S + C -> C#C + CC(O)S	exchange of groups with methane	4.8
C#CCCC(C)SC + ClCl -> C#CCCC(C)SCCl + Cl	chlorination of a saturated carbon	-116.9
C#CCCC(C)SC + ClCl -> C#CCCC(C)(Cl)SC + Cl	chlorination of a saturated carbon	-128.7
C#CCCC(C)SC + C -> C#CCCCSC + CC	exchange of groups with methane	18.4
C#CCCC(C)SC + [H][H] -> C=CCCC(C)SC	hydrogenation of the C#C bond to C=C	-166.2
O=C(O)C=CC(F)F + CO -> COC(=O)C=CC(F)F + O	esterification with methanol	-22.7
O=C(O)C=CC(F)F + C -> C=CC(F)F + CC(=O)O	exchange of groups with methane	10.8
O=C(O)C=CC(F)F + Cl -> O=C(O)C(Cl)CC(F)F	addition of hydrogen chloride to the C=C bond	-53.5
O=C(O)C=CC(F)F + C=CC=C -> O=C(O)C1CC=CCC1C(F)F	Diels-Alder reaction with 1,3-butadiene	-176.9
C#CCC(C)C(=O)O + [H][H] -> C=CCC(C)C(=O)O	hydrogenation of the C#C bond to C=C	-167.4
C#CCC(C)C(=O)O + C -> C#CCC + CCC(=O)O	exchange of groups with methane	13.6
C#CCC(C)C(=O)O + CN -> C#CCC(C)C(=O)NC + O	condensation of the acid with methylamine	-29.6
C#CCC(C)C(=O)O + CO -> C#CCC(C)C(=O)OC + O	esterification with methanol	-20.8